## Calculated vibrations of C=C[C@@H](C)O, C4H8O (isolated molecules, harmonic)

Harmonic vibrations (cm^-1): 102, 232, 316, 330, 344, 383, 538, 700, 847, 949, 950, 994, 1022, 1073, 1133, 1212, 1283, 1312, 1350, 1391, 1425, 1466, 1495, 1506, 1692, 3007, 3048, 3131, 3138, 3142, 3154, 3236, 3834
Zero-point energy: 3.083 eV
Entropy at 298.15 K (vibrations below 60 cm^-1 counted as 60): 319.5 J/(mol K)
Rotational constants (GHz): 8.322, 3.640, 2.854